A distorted molecule, calculated positions (Å) and forces (eV/Å, ±0.009). Atoms in the order of the SMILES, hydrogens last

CC(=O)C/C=C/[C@H]1C[C@H]1CO

Energy above the relaxed shape: 1.605 eV

25
positions, forces
C -3.352 1.420 -1.699 1.396 3.654 4.566
C -2.060 0.976 -0.871 -3.272 0.959 -1.454
O -1.227 1.796 -0.623 1.100 0.063 0.508
C -2.086 -0.474 -0.509 1.637 -0.588 -4.139
C -1.088 -0.797 0.472 -0.264 -0.340 0.752
C 0.184 -1.032 0.216 1.237 -0.530 2.056
C 1.222 -1.173 1.306 -0.033 -0.110 -0.392
C 2.623 -1.701 0.942 -1.191 1.369 2.334
C 2.438 -0.207 1.245 -1.480 -4.568 3.680
C 2.473 0.733 0.236 1.115 5.224 -1.126
O 1.654 1.921 0.461 -3.367 -1.613 -0.919
H -4.248 1.519 -1.015 0.904 -0.654 -0.859
H -3.165 2.449 -2.059 0.054 -0.474 0.249
H -3.456 0.851 -2.498 -1.012 -2.938 -3.349
H -3.088 -0.808 -0.418 -0.828 -0.297 0.629
H -1.742 -0.964 -1.538 -0.716 0.880 1.638
H -1.483 -0.683 1.447 0.331 -0.038 1.275
H 0.549 -1.166 -0.763 0.116 0.045 -1.231
H 0.787 -1.438 2.293 0.615 0.364 -0.733
H 3.127 -2.308 1.698 -0.105 0.209 -0.541
H 2.744 -1.914 -0.062 0.435 -0.719 -1.724
H 2.721 0.044 2.247 0.365 0.481 0.153
H 3.455 1.245 0.245 -0.089 -0.681 -0.528
H 2.281 0.286 -0.691 -0.225 -0.357 -1.623
H 0.640 1.694 0.223 3.279 0.664 0.779